Geometry, computed (gas phase, Å, at the energy minimum)

C[S@@](=O)C[C@@H](Cl)C1CC1, C6H11ClOS

20
C[S@@](=O)C[C@@H](Cl)C1CC1 C6H11ClOS
H 0.6513 2.2228 1.7379
H 2.6767 0.9084 2.4711
S -1.4491 0.4330 -0.7202
H 0.5706 -0.1747 -1.8439
H -2.4794 -0.9288 -2.3800
H -3.2162 0.6912 -2.2512
O -2.2409 -0.2559 0.3295
C 0.7644 -0.8750 0.1953
H 0.1334 -1.3559 0.9405
H -0.3980 0.7637 2.0407
C 1.7837 0.3658 2.2040
C 0.5763 1.1472 1.7752
H 1.6212 -0.5476 2.7574
H -1.6586 0.5006 -3.0975
Cl 2.0528 -2.0767 -0.1959
C -0.0381 -0.6505 -1.0731
C -2.2821 0.1369 -2.2821
H 1.9917 0.9271 0.0733
C 1.3753 0.3644 0.7623
H -0.4349 -1.5958 -1.4434

Rotational constants (GHz): 1.633, 0.797, 0.596

C[S@@](=O)C[C@@H](Cl)CC(=O)O, C5H9ClO3S

19
C[S@@](=O)C[C@@H](Cl)CC(=O)O C5H9ClO3S
H -1.9155 0.1981 0.8287
C 0.3613 -0.4420 -0.8110
H 2.6265 -2.0780 -0.2197
Cl -2.0217 -1.5554 -1.4561
H -2.7739 1.0410 -0.4763
H -0.0650 1.1416 1.5394
H 2.6095 -2.0454 1.5616
C -1.7961 0.7711 -0.0875
O -0.1350 2.0416 1.1509
H -1.0681 0.4803 -2.0823
H 2.7146 -0.5103 0.6576
C -1.0277 2.0613 0.1580
S 0.5202 -1.4363 0.6938
C 2.3092 -1.5200 0.6591
H 0.9629 0.4589 -0.6681
O 0.1755 -0.5389 1.8422
C -1.0758 -0.0654 -1.1413
O -1.1849 3.0358 -0.5289
H 0.7839 -1.0380 -1.6201

Rotational constants (GHz): 1.069, 0.865, 0.555